Computed positions (Å), a relaxed molecule. Atoms in the order of the SMILES, hydrogens last

atom	x (Å)	y (Å)	z (Å)
C1	-2.062	-0.469	1.133
S2	-0.507	-1.329	0.841
C3	0.103	-0.328	-0.519
C4	1.481	-0.739	-0.999
C5	1.977	0.452	-0.668
F6	3.181	0.993	-0.775
C7	0.723	1.065	-0.135
H8	-2.698	-0.513	0.250
H9	-1.886	0.569	1.412
H10	-2.563	-0.976	1.954
H11	-0.657	-0.264	-1.298
H12	1.865	-1.645	-1.436
H13	0.710	1.271	0.933
H14	0.334	1.913	-0.698

SMILES: CS[C@@H]1C=C(F)C1